Conformers, calculated (isolated molecules, atoms numbered as in the SMILES, hydrogens last, ±0.1 kcal/mol):

CO[C@H]1C(=O)N[C@@H]1Cl:

conformer: shape | energy above the lowest (kcal/mol)
1: C1-O2-C3-C4 79° | 0.00
2: C1-O2-C3-C4 -38° | 0.72
3: C1-O2-C3-C4 179° | 0.73

CCc1nccc(CCl)c1O/C=N/O:

1: C1-C2-C3-N4 83°; C6-C7-C8-Cl9 22°; C7-C10-O11-C12 -82°; C10-O11-C12-N13 3°; C12-N13-O14-H25 177° | 0.00
2: C1-C2-C3-N4 73°; C6-C7-C8-Cl9 98°; C7-C10-O11-C12 -93°; C10-O11-C12-N13 4°; C12-N13-O14-H25 179° | 0.10
3: C1-C2-C3-N4 -97°; C6-C7-C8-Cl9 93°; C7-C10-O11-C12 -91°; C10-O11-C12-N13 3°; C12-N13-O14-H25 179° | 0.13
4: C1-C2-C3-N4 8°; C6-C7-C8-Cl9 -94°; C7-C10-O11-C12 95°; C10-O11-C12-N13 -4°; C12-N13-O14-H25 -179° | 0.44

CCc1nccc(CCl)c1O/C=N\O:

1: C1-C2-C3-N4 -98°; C6-C7-C8-Cl9 -99°; C7-C10-O11-C12 -104°; C10-O11-C12-N13 -170°; C12-N13-O14-H25 -180° | 0.00
2: C1-C2-C3-N4 -9°; C6-C7-C8-Cl9 -98°; C7-C10-O11-C12 -105°; C10-O11-C12-N13 -171°; C12-N13-O14-H25 -180° | 0.50
3: C1-C2-C3-N4 -98°; C6-C7-C8-Cl9 79°; C7-C10-O11-C12 -102°; C10-O11-C12-N13 -179°; C12-N13-O14-H25 179° | 1.37
4: C1-C2-C3-N4 -70°; C6-C7-C8-Cl9 -85°; C7-C10-O11-C12 112°; C10-O11-C12-N13 172°; C12-N13-O14-H25 -179° | 1.47
5: C1-C2-C3-N4 -93°; C6-C7-C8-Cl9 -98°; C7-C10-O11-C12 -103°; C10-O11-C12-N13 -161°; C12-N13-O14-H25 0° | 2.08

c1cc2c(c(CNc3ccc4nncnc4c3)c1)CCNCCC2:

1: C4-C5-C6-N7 -79°; C5-C6-N7-C8 -174°; C6-N7-C8-C9 167° | 0.00
2: C4-C5-C6-N7 -180°; C5-C6-N7-C8 84°; C6-N7-C8-C9 168° | 1.26
3: C4-C5-C6-N7 169°; C5-C6-N7-C8 -68°; C6-N7-C8-C9 -10° | 2.01
4: C4-C5-C6-N7 141°; C5-C6-N7-C8 -180°; C6-N7-C8-C9 168° | 2.20
5: C4-C5-C6-N7 -64°; C5-C6-N7-C8 -76°; C6-N7-C8-C9 -169° | 2.41